## Calculated reaction enthalpies from bond strengths (gas phase, 298.15 K, bond dissociation enthalpies in kcal/mol, machine-learned potential, ±0.5 kcal/mol)

Cc1cc(C=O)n[nH]1 + hydrogen fluoride (F) -> Cc1cc(F)n[nH]1 + formaldehyde (C=O)
Broken: C-C in Cc1cc(C=O)n[nH]1 104.2, F-H in hydrogen fluoride (F) 136.3
Formed: C-F in Cc1cc(F)n[nH]1 129.5, C-H in formaldehyde (C=O) 88.1
ΔH = 240.5 - 217.6 = 22.9 kcal/mol

Cc1cc(F)n[nH]1 + hydrogen chloride (Cl) -> chloromethane (CCl) + Fc1cc[nH]n1
Broken: C-C in Cc1cc(F)n[nH]1 111.6, Cl-H in hydrogen chloride (Cl) 103.0
Formed: C-Cl in chloromethane (CCl) 83.6, C-H in Fc1cc[nH]n1 119.6
ΔH = 214.6 - 203.2 = 11.4 kcal/mol